A distorted molecule: calculated positions (Å), displacements from the relaxed shape (Å), forces (eV/Å, ±0.009) and work on the way back, half of force times distance (eV); atoms in the order of the SMILES, hydrogens last

**CO/C(CF)=N\CN**

C1: at (-2.386, -0.318, -0.569); moved by (-0.043, -0.004, -0.035); force (1.562, 1.360, 0.096); work (0.038)
O2: at (-0.911, -0.475, -0.538); moved by (0.014, 0.001, 0.004); force (-1.344, 0.392, 0.023); work (0.009)
C3: at (-0.214, 0.205, 0.411); moved by (-0.035, 0.014, 0.038); force (6.669, -2.532, -4.151); work (0.213)
C4: at (-0.867, 0.909, 1.444); moved by (-0.009, -0.036, -0.034); force (2.171, 3.540, 1.608); work (0.101)
F5: at (-1.535, 0.063, 2.181); moved by (0.047, -0.011, -0.104); force (-2.139, -2.304, 2.314); work (0.158)
N6: at (1.166, 0.101, 0.272); moved by (0.080, -0.093, -0.043); force (-7.499, 4.281, 5.785); work (0.623)
C7: at (1.661, -0.514, -0.776); moved by (-0.048, 0.011, 0.018); force (3.925, -1.756, -3.065); work (0.131)
N8: at (3.178, -0.469, -0.752); moved by (0.031, -0.054, 0.058); force (-3.350, 3.888, -7.098); work (0.363)
H9: at (-2.613, 0.763, -0.792); moved by (0.004, 0.044, -0.048); force (0.013, -1.168, 0.435); work (0.036)
H10: at (-2.738, -0.921, -1.380); moved by (-0.027, 0.026, -0.046); force (-0.007, -0.353, -0.300); work (-0.002)
H11: at (-2.743, -0.666, 0.387); moved by (0.028, -0.038, -0.027); force (-0.505, 0.136, 0.056); work (0.010)
H12: at (-0.082, 1.424, 2.101); moved by (0.007, 0.005, 0.023); force (-0.969, -0.586, -1.093); work (0.017)
H13: at (-1.550, 1.653, 1.075); moved by (0.004, -0.038, -0.022); force (-0.260, 0.495, -0.312); work (0.006)
H14: at (1.319, -0.102, -1.729); moved by (0.001, 0.050, 0.013); force (0.085, -0.173, -0.115); work (0.005)
H15: at (1.409, -1.536, -0.708); moved by (-0.031, 0.045, 0.024); force (-0.376, -1.550, -0.513); work (0.035)
H16: at (3.522, -0.717, 0.041); moved by (0.000, 0.037, -0.025); force (2.210, -2.332, 6.446); work (0.124)
H17: at (3.411, 0.554, -0.807); moved by (-0.001, -0.005, 0.067); force (-0.187, -1.338, -0.115); work (0.000)

Sum of the work: 1.869 eV. Energy above the relaxed shape: 1.798 eV